Calculated bond strengths of FC(F)(F)C1CCCC1S (isolated molecules, 298.15 K, ±2 kJ/mol):

{"bond": "C-F", "radicals_formed": "fluorine atom, [F] + F[C](F)C1CCCC1S", "bond_dissociation_enthalpy_kj_per_mol": 535.4}
{"bond": "C-C", "radicals_formed": "F[C](F)F + SC1[CH]CCC1", "bond_dissociation_enthalpy_kj_per_mol": 409.1}
{"bond": "C-S", "radicals_formed": "FC(F)(F)C1[CH]CCC1 + sulfanyl radical, [SH]", "bond_dissociation_enthalpy_kj_per_mol": 301.3}
{"bond": "C-H", "radicals_formed": "FC(F)(F)[C]1CCCC1S + hydrogen atom, [H]", "bond_dissociation_enthalpy_kj_per_mol": 405.5}
{"bond": "C-H", "radicals_formed": "FC(F)(F)C1[CH]CCC1S + hydrogen atom, [H]", "bond_dissociation_enthalpy_kj_per_mol": 409.3}
{"bond": "C-H", "radicals_formed": "FC(F)(F)C1C[CH]CC1S + hydrogen atom, [H]", "bond_dissociation_enthalpy_kj_per_mol": 408.5}
{"bond": "C-H", "radicals_formed": "FC(F)(F)C1CC[CH]C1S + hydrogen atom, [H]", "bond_dissociation_enthalpy_kj_per_mol": 407.0}
{"bond": "C-H", "radicals_formed": "FC(F)(F)C1CCC[C]1S + hydrogen atom, [H]", "bond_dissociation_enthalpy_kj_per_mol": 382.5}
{"bond": "S-H", "radicals_formed": "FC(F)(F)C1CCCC1[S] + hydrogen atom, [H]", "bond_dissociation_enthalpy_kj_per_mol": 368.0}